Vibrations, computed (gas phase, harmonic):

**O=C(O)CCC(=O)NCCO, C6H11NO4**

Vibrational wavenumbers, cm⁻¹: 24, 48, 59, 92, 116, 176, 210, 225, 255, 369, 410, 476, 504, 521, 594, 623, 629, 646, 666, 770, 798, 830, 890, 952, 986, 1016, 1060, 1104, 1116, 1138, 1176, 1207, 1246, 1262, 1308, 1324, 1328, 1382, 1384, 1403, 1434, 1466, 1478, 1485, 1491, 1512, 1593, 1723, 1800, 2998, 3046, 3061, 3076, 3081, 3104, 3112, 3144, 3598, 3659, 3768
Zero-point energy: 478 kJ/mol
Entropy at 298.15 K (vibrations below 60 cm^-1 counted as 60): 450.5 J/(mol K)
Rotational constants (GHz): 2.379, 0.535, 0.475

**O=C(O)CCC(=O)NCOc1ccccc1, C11H13NO4**

Vibrational wavenumbers, cm⁻¹: 42, 53, 61, 78, 86, 97, 125, 193, 199, 243, 273, 336, 371, 420, 431, 471, 512, 526, 544, 575, 614, 619, 635, 680, 708, 710, 761, 773, 796, 826, 840, 857, 906, 945, 982, 999, 1008, 1013, 1034, 1047, 1052, 1100, 1116, 1151, 1169, 1170, 1195, 1214, 1218, 1260, 1302, 1318, 1328, 1344, 1359, 1370, 1431, 1435, 1476, 1487, 1490, 1505, 1532, 1565, 1634, 1650, 1770, 1789, 3060, 3078, 3078, 3122, 3147, 3174, 3185, 3193, 3204, 3212, 3215, 3595, 3699
Zero-point energy: 615 kJ/mol
Entropy at 298.15 K (vibrations below 60 cm^-1 counted as 60): 508.5 J/(mol K)
Rotational constants (GHz): 0.809, 0.463, 0.364